## Electron affinities of radicals, calculated (isolated molecules, 298.15 K, ±0.4 kcal/mol)

| radical | anion | electron affinity (kcal/mol) |
| --- | --- | --- |
| N#C[CH]NC(=O)O | N#C[CH-]NC(=O)O | 37.0 |
| [CH2]S(=O)NC(=O)O | [CH2-]S(=O)NC(=O)O | 66.0 |
| NC[N]C(=O)O | NC[N-]C(=O)O | 67.0 |
| [CH2]S(=O)N(O)C(=O)O | [CH2-]S(=O)N(O)C(=O)O | 75.2 |
| CS(=O)[N]C(=O)O | CS(=O)[N-]C(=O)O | 77.0 |
| NCNC([O])=O | NCNC(=O)[O-] | 80.9 |
| N#CC[N]C(=O)O | N#CC[N-]C(=O)O | 81.9 |
| N#CCNC([O])=O | N#CCNC(=O)[O-] | 91.5 |
| N#C[N]C(=O)O | N#C[N-]C(=O)O | 93.4 |
| CS(=O)NC([O])=O | CS(=O)NC(=O)[O-] | 94.6 |
| NCN(B(O)O)C([O])=O | NCN(B(O)O)C(=O)[O-] | 96.1 |
| N#CNC([O])=O | N#CNC(=O)[O-] | 103.3 |
| NCN(B([O])O)C(=O)O | NCN(B([O-])O)C(=O)O | 105.1 |